Distorted molecules, calculated positions (Å) and forces (eV/Å, ±0.009). Atoms in the order of the SMILES, hydrogens last

COC(CO)(C[S@](C)=O)OC

Energy above the relaxed shape: 0.337 eV

| atom | x (Å) | y (Å) | z (Å) | Fx (eV/Å) | Fy (eV/Å) | Fz (eV/Å) |
| --- | --- | --- | --- | --- | --- | --- |
| C1 | -0.224 | -2.435 | -1.244 | -0.802 | -1.709 | 1.108 |
| O2 | -0.988 | -1.292 | -1.111 | -0.186 | 1.168 | 0.150 |
| C3 | -0.369 | -0.231 | -0.371 | 0.164 | 0.159 | -1.232 |
| C4 | -1.469 | 0.864 | -0.472 | 1.105 | -0.530 | 1.961 |
| O5 | -1.225 | 1.905 | 0.462 | -0.591 | -0.403 | -0.403 |
| C6 | 0.972 | 0.146 | -1.064 | -0.561 | -1.049 | -0.739 |
| S7 | 1.829 | 1.644 | -0.664 | -0.065 | 1.000 | -0.576 |
| C8 | 1.989 | 1.476 | 1.090 | -0.013 | 2.599 | -0.382 |
| O9 | 0.915 | 2.819 | -0.908 | 0.280 | -0.482 | 0.133 |
| O10 | -0.012 | -0.625 | 0.901 | -0.819 | 0.176 | 0.651 |
| C11 | -1.146 | -0.898 | 1.745 | 1.085 | -1.507 | 0.769 |
| H12 | 0.193 | -2.731 | -0.285 | 0.258 | 0.012 | 0.193 |
| H13 | 0.559 | -2.371 | -1.948 | 0.851 | 0.223 | -1.018 |
| H14 | -0.906 | -3.253 | -1.513 | 0.194 | 0.310 | -0.217 |
| H15 | -1.543 | 1.167 | -1.485 | 0.005 | 0.556 | -0.952 |
| H16 | -2.387 | 0.377 | -0.192 | -0.394 | -0.085 | 0.043 |
| H17 | -0.585 | 2.490 | 0.043 | 0.351 | 0.322 | -0.192 |
| H18 | 0.743 | 0.200 | -2.153 | 0.352 | 0.140 | 0.642 |
| H19 | 1.750 | -0.648 | -0.929 | -0.709 | 0.479 | 0.037 |
| H20 | 2.574 | 2.366 | 1.385 | -0.079 | -0.521 | -0.126 |
| H21 | 1.028 | 1.562 | 1.537 | -0.743 | -0.292 | 0.377 |
| H22 | 2.497 | 0.600 | 1.292 | 0.919 | -1.793 | 0.632 |
| H23 | -1.712 | -0.024 | 2.011 | -0.060 | 0.452 | -0.079 |
| H24 | -0.710 | -1.366 | 2.668 | -0.451 | 0.560 | -0.834 |
| H25 | -1.773 | -1.655 | 1.266 | -0.090 | 0.212 | 0.051 |

FC(F)(F)O/C=C\C=C\Cc1ccccc1

Energy above the relaxed shape: 4.546 eV

| atom | x (Å) | y (Å) | z (Å) | Fx (eV/Å) | Fy (eV/Å) | Fz (eV/Å) |
| --- | --- | --- | --- | --- | --- | --- |
| F1 | 4.003 | 2.785 | -0.903 | -0.583 | 0.045 | 0.078 |
| C2 | 2.690 | 2.895 | -1.044 | -0.325 | 7.250 | 0.450 |
| F3 | 2.168 | 3.835 | -0.034 | 1.520 | -3.015 | -1.897 |
| F4 | 2.472 | 3.709 | -2.203 | 0.635 | -2.012 | 1.465 |
| O5 | 2.039 | 1.815 | -1.029 | -1.954 | 0.159 | 2.262 |
| C6 | 2.369 | 0.907 | -1.943 | 0.166 | 0.224 | -0.151 |
| C7 | 1.745 | -0.216 | -1.978 | -0.782 | -3.014 | -0.747 |
| C8 | 0.703 | -0.721 | -1.129 | -0.370 | 1.279 | 1.203 |
| C9 | 0.177 | -1.943 | -1.210 | -2.434 | 0.794 | 1.162 |
| C10 | -1.059 | -2.392 | -0.384 | 6.528 | 1.189 | 7.136 |
| C11 | -1.465 | -1.439 | 0.875 | -3.758 | 1.471 | -9.850 |
| C12 | -0.817 | -1.307 | 1.978 | 2.158 | 0.387 | 7.591 |
| C13 | -1.288 | -0.381 | 3.049 | 1.445 | -1.282 | -4.886 |
| C14 | -2.169 | 0.603 | 2.616 | 4.276 | -5.188 | 1.356 |
| C15 | -2.867 | 0.478 | 1.558 | -1.384 | -2.772 | -10.374 |
| C16 | -2.469 | -0.463 | 0.432 | 1.354 | 0.472 | 7.173 |
| H17 | 3.105 | 1.233 | -2.579 | 1.553 | 0.251 | -1.614 |
| H18 | 2.054 | -0.874 | -2.758 | 0.274 | -0.378 | -0.476 |
| H19 | 0.331 | -0.003 | -0.373 | 0.111 | -0.640 | -0.368 |
| H20 | 0.447 | -2.591 | -1.986 | 0.606 | -0.966 | -0.941 |
| H21 | -1.837 | -2.690 | -0.893 | -3.947 | -1.535 | -2.671 |
| H22 | -0.673 | -3.191 | 0.373 | -0.574 | 0.071 | -2.124 |
| H23 | 0.018 | -2.001 | 2.258 | -0.850 | 0.594 | -0.396 |
| H24 | -0.765 | -0.348 | 3.946 | 0.626 | 0.101 | 1.461 |
| H25 | -2.516 | 1.145 | 3.284 | -2.684 | 5.658 | 6.091 |
| H26 | -3.598 | 1.118 | 1.149 | -0.931 | 1.175 | 0.616 |
| H27 | -2.954 | -0.397 | -0.481 | -0.676 | -0.317 | -1.549 |